**Conformers of C=C[C@H](C#N)OC/C=C/OC, calculated (gas phase, atoms numbered as in the SMILES, hydrogens last, ±0.4 kJ/mol)**

conformer	shape	ΔE (kJ/mol)
1	C1-C2-C3-C4 -3°; C2-C3-O6-C7 -173°; C3-O6-C7-C8 65°; O6-C7-C8-C9 -114°; C8-C9-O10-C11 0°	0.0
2	C1-C2-C3-C4 -115°; C2-C3-O6-C7 -180°; C3-O6-C7-C8 63°; O6-C7-C8-C9 -115°; C8-C9-O10-C11 0°	1.8
3	C1-C2-C3-C4 -1°; C2-C3-O6-C7 -152°; C3-O6-C7-C8 -61°; O6-C7-C8-C9 116°; C8-C9-O10-C11 4°	2.5
4	C1-C2-C3-C4 -2°; C2-C3-O6-C7 -169°; C3-O6-C7-C8 176°; O6-C7-C8-C9 113°; C8-C9-O10-C11 1°	4.8
5	C1-C2-C3-C4 -3°; C2-C3-O6-C7 -167°; C3-O6-C7-C8 -177°; O6-C7-C8-C9 -112°; C8-C9-O10-C11 -1°	4.9